Conformers, computed (gas phase, atoms numbered as in the SMILES, hydrogens last, from a machine-learned potential, ±0.4 kJ/mol)

NC[C@H]1C[C@H](C#Cc2cocn2)[C@@H](NC(=O)n2cnnn2)[C@H]1F

conformer,shape,relative energy (kJ/mol)
1,H24-N1-C2-C3 138°; N1-C2-C3-C4 -63°; C5-C13-N14-C15 -100°; C13-N14-C15-O16 2°; N14-C15-N17-C18 -179°; hydrogen bond N14-H···N1 1.93 Å,0.00
2,H24-N1-C2-C3 165°; N1-C2-C3-C4 177°; C5-C13-N14-C15 -116°; C13-N14-C15-O16 -2°; N14-C15-N17-C18 178°,10.83
3,H24-N1-C2-C3 -57°; N1-C2-C3-C4 -177°; C5-C13-N14-C15 -111°; C13-N14-C15-O16 -5°; N14-C15-N17-C18 179°,12.29
4,H24-N1-C2-C3 166°; N1-C2-C3-C4 176°; C5-C13-N14-C15 -119°; C13-N14-C15-O16 -3°; N14-C15-N17-C18 -180°,12.35
5,H24-N1-C2-C3 177°; N1-C2-C3-C4 69°; C5-C13-N14-C15 -101°; C13-N14-C15-O16 -6°; N14-C15-N17-C18 179°,12.63

NC[C@H]1C[C@H](C#Cc2cocn2)[C@@H](NC(=O)n2cnnn2)[C@@H]1F

conformer,shape,relative energy (kJ/mol)
1,H24-N1-C2-C3 81°; N1-C2-C3-C4 -56°; C5-C13-N14-C15 -120°; C13-N14-C15-O16 -1°; N14-C15-N17-C18 -179°; hydrogen bond N14-H···N1 2.09 Å,0.00
2,H24-N1-C2-C3 169°; N1-C2-C3-C4 -180°; C5-C13-N14-C15 61°; C13-N14-C15-O16 3°; N14-C15-N17-C18 -179°,1.97
3,H24-N1-C2-C3 81°; N1-C2-C3-C4 -56°; C5-C13-N14-C15 -111°; C13-N14-C15-O16 -3°; N14-C15-N17-C18 179°,4.91
4,H24-N1-C2-C3 -173°; N1-C2-C3-C4 64°; C5-C13-N14-C15 60°; C13-N14-C15-O16 0°; N14-C15-N17-C18 -180°,8.23
5,H24-N1-C2-C3 170°; N1-C2-C3-C4 66°; C5-C13-N14-C15 58°; C13-N14-C15-O16 0°; N14-C15-N17-C18 -179°,8.69

NC[C@H]1C[C@@H](C#Cc2cocn2)[C@H](NC(=O)n2cnnn2)[C@H]1F

conformer,shape,relative energy (kJ/mol)
1,H24-N1-C2-C3 157°; N1-C2-C3-C4 -61°; C5-C13-N14-C15 -58°; C13-N14-C15-O16 -4°; N14-C15-N17-C18 180°,0.00
2,H24-N1-C2-C3 -73°; N1-C2-C3-C4 177°; C5-C13-N14-C15 -66°; C13-N14-C15-O16 -2°; N14-C15-N17-C18 179°,1.62
3,H24-N1-C2-C3 -72°; N1-C2-C3-C4 -46°; C5-C13-N14-C15 -65°; C13-N14-C15-O16 -5°; N14-C15-N17-C18 -180°,1.65
4,H24-N1-C2-C3 -79°; N1-C2-C3-C4 -52°; C5-C13-N14-C15 -62°; C13-N14-C15-O16 -3°; N14-C15-N17-C18 179°,2.01
5,H24-N1-C2-C3 75°; N1-C2-C3-C4 -55°; C5-C13-N14-C15 -59°; C13-N14-C15-O16 0°; N14-C15-N17-C18 -180°,3.81

CS/C=C/C=C\C=C/CCl

conformer,shape,relative energy (kJ/mol)
1,C1-S2-C3-C4 -156°; C3-C4-C5-C6 180°; C5-C6-C7-C8 -179°; C7-C8-C9-Cl10 -108°,0.00
2,C1-S2-C3-C4 -178°; C3-C4-C5-C6 179°; C5-C6-C7-C8 -177°; C7-C8-C9-Cl10 -115°,0.40
3,C1-S2-C3-C4 153°; C3-C4-C5-C6 174°; C5-C6-C7-C8 -51°; C7-C8-C9-Cl10 -129°,7.33
4,C1-S2-C3-C4 178°; C3-C4-C5-C6 -174°; C5-C6-C7-C8 54°; C7-C8-C9-Cl10 -122°,7.90
5,C1-S2-C3-C4 -161°; C3-C4-C5-C6 -176°; C5-C6-C7-C8 55°; C7-C8-C9-Cl10 -122°,7.97

CC(=O)Oc1cncc(N(C)C)c1

conformer,shape,relative energy (kJ/mol)
1,C1-C2-O4-C5 -180°; C2-O4-C5-C6 125°; C8-C9-N10-C11 18°,0.00
2,C1-C2-O4-C5 -179°; C2-O4-C5-C6 91°; C8-C9-N10-C11 -163°,1.04
3,C1-C2-O4-C5 -178°; C2-O4-C5-C6 69°; C8-C9-N10-C11 17°,1.82
4,C1-C2-O4-C5 0°; C2-O4-C5-C6 88°; C8-C9-N10-C11 163°,15.84
5,C1-C2-O4-C5 -3°; C2-O4-C5-C6 -82°; C8-C9-N10-C11 17°,16.06

O=Cc1ncc(NC(=O)N[C@H]2CS2)nc1C(F)(F)F

conformer,shape,relative energy (kJ/mol)
1,O1-C2-C3-N4 178°; C5-C6-N7-C8 -179°; C6-N7-C8-O9 177°; N7-C8-N10-C11 174°; C8-N10-C11-C12 -178°; hydrogen bond N10-H···N14 1.93 Å,0.00
2,O1-C2-C3-N4 -179°; C5-C6-N7-C8 -178°; C6-N7-C8-O9 178°; N7-C8-N10-C11 178°; C8-N10-C11-C12 97°; hydrogen bond N10-H···N14 1.97 Å,5.76
3,O1-C2-C3-N4 -179°; C5-C6-N7-C8 7°; C6-N7-C8-O9 -2°; N7-C8-N10-C11 170°; C8-N10-C11-C12 180°,10.26
4,O1-C2-C3-N4 179°; C5-C6-N7-C8 11°; C6-N7-C8-O9 1°; N7-C8-N10-C11 0°; C8-N10-C11-C12 -154°,10.86
5,O1-C2-C3-N4 179°; C5-C6-N7-C8 1°; C6-N7-C8-O9 -2°; N7-C8-N10-C11 180°; C8-N10-C11-C12 104°,13.57